Conformers, computed (gas phase, atoms numbered as in the SMILES, hydrogens last, ±0.4 kJ/mol)

CSCC(=O)NCC(F)(F)F

conformer: shape | energy above the lowest (kJ/mol)
1: C1-S2-C3-C4 -67°; S2-C3-C4-O5 152°; C3-C4-N6-C7 177°; C4-N6-C7-C8 -105°; N6-C7-C8-F9 60° | 0.00
2: C1-S2-C3-C4 70°; S2-C3-C4-O5 -156°; C3-C4-N6-C7 176°; C4-N6-C7-C8 -107°; N6-C7-C8-F9 -179° | 2.81
3: C1-S2-C3-C4 -138°; S2-C3-C4-O5 -159°; C3-C4-N6-C7 176°; C4-N6-C7-C8 -108°; N6-C7-C8-F9 -60° | 12.38
4: C1-S2-C3-C4 160°; S2-C3-C4-O5 149°; C3-C4-N6-C7 179°; C4-N6-C7-C8 -105°; N6-C7-C8-F9 -179° | 12.95
5: C1-S2-C3-C4 -60°; S2-C3-C4-O5 102°; C3-C4-N6-C7 -5°; C4-N6-C7-C8 -93°; N6-C7-C8-F9 61° | 17.69

CSCC(=O)NCC(F)F

1: C1-S2-C3-C4 66°; S2-C3-C4-O5 -152°; C3-C4-N6-C7 -178°; C4-N6-C7-C8 76°; N6-C7-C8-F9 61° | 0.00
2: C1-S2-C3-C4 71°; S2-C3-C4-O5 -159°; C3-C4-N6-C7 176°; C4-N6-C7-C8 -80°; N6-C7-C8-F9 179° | 2.33
3: C1-S2-C3-C4 66°; S2-C3-C4-O5 -151°; C3-C4-N6-C7 -174°; C4-N6-C7-C8 108°; N6-C7-C8-F9 59° | 3.49
4: C1-S2-C3-C4 70°; S2-C3-C4-O5 -158°; C3-C4-N6-C7 173°; C4-N6-C7-C8 -116°; N6-C7-C8-F9 59° | 7.36
5: C1-S2-C3-C4 -162°; S2-C3-C4-O5 -148°; C3-C4-N6-C7 179°; C4-N6-C7-C8 81°; N6-C7-C8-F9 64° | 11.91

CSCC(=O)NCC(N)=O

1: C1-S2-C3-C4 70°; S2-C3-C4-O5 -158°; C3-C4-N6-C7 178°; C4-N6-C7-C8 -82°; N6-C7-C8-N9 68°; hydrogen bond N9-H···O5 2.03 Å | 0.00
2: C1-S2-C3-C4 66°; S2-C3-C4-O5 -147°; C3-C4-N6-C7 -171°; C4-N6-C7-C8 71°; N6-C7-C8-N9 -158° | 2.35
3: C1-S2-C3-C4 67°; S2-C3-C4-O5 -155°; C3-C4-N6-C7 -179°; C4-N6-C7-C8 169°; N6-C7-C8-N9 177° | 5.78
4: C1-S2-C3-C4 68°; S2-C3-C4-O5 -90°; C3-C4-N6-C7 -173°; C4-N6-C7-C8 -85°; N6-C7-C8-N9 69°; hydrogen bond N9-H···O5 2.04 Å | 7.16
5: C1-S2-C3-C4 -67°; S2-C3-C4-O5 89°; C3-C4-N6-C7 172°; C4-N6-C7-C8 -173°; N6-C7-C8-N9 -175° | 9.86

CSCC(=O)NCCCl

1: C1-S2-C3-C4 67°; S2-C3-C4-O5 -151°; C3-C4-N6-C7 -178°; C4-N6-C7-C8 77°; N6-C7-C8-Cl9 62° | 0.00
2: C1-S2-C3-C4 69°; S2-C3-C4-O5 -158°; C3-C4-N6-C7 173°; C4-N6-C7-C8 -77°; N6-C7-C8-Cl9 -63° | 3.92
3: C1-S2-C3-C4 69°; S2-C3-C4-O5 -156°; C3-C4-N6-C7 179°; C4-N6-C7-C8 -80°; N6-C7-C8-Cl9 -180° | 7.74
4: C1-S2-C3-C4 67°; S2-C3-C4-O5 -152°; C3-C4-N6-C7 178°; C4-N6-C7-C8 79°; N6-C7-C8-Cl9 178° | 7.77

CSCC(=O)NCCN

1: C1-S2-C3-C4 67°; S2-C3-C4-O5 -154°; C3-C4-N6-C7 178°; C4-N6-C7-C8 -151°; N6-C7-C8-N9 -57° | 0.00
2: C1-S2-C3-C4 69°; S2-C3-C4-O5 -156°; C3-C4-N6-C7 179°; C4-N6-C7-C8 -98°; N6-C7-C8-N9 58° | 2.67
3: C1-S2-C3-C4 -61°; S2-C3-C4-O5 109°; C3-C4-N6-C7 166°; C4-N6-C7-C8 -77°; N6-C7-C8-N9 -56° | 2.98
4: C1-S2-C3-C4 -68°; S2-C3-C4-O5 88°; C3-C4-N6-C7 169°; C4-N6-C7-C8 -126°; N6-C7-C8-N9 -56° | 3.71
5: C1-S2-C3-C4 168°; S2-C3-C4-O5 147°; C3-C4-N6-C7 179°; C4-N6-C7-C8 -139°; N6-C7-C8-N9 -57° | 9.28

CSCC(=O)NCCl

1: C1-S2-C3-C4 62°; S2-C3-C4-O5 -143°; C3-C4-N6-C7 -171°; C4-N6-C7-Cl8 87° | 0.00
2: C1-S2-C3-C4 -70°; S2-C3-C4-O5 157°; C3-C4-N6-C7 -170°; C4-N6-C7-Cl8 90° | 4.00
3: C1-S2-C3-C4 59°; S2-C3-C4-O5 -103°; C3-C4-N6-C7 11°; C4-N6-C7-Cl8 76° | 13.20
4: C1-S2-C3-C4 -178°; S2-C3-C4-O5 108°; C3-C4-N6-C7 -14°; C4-N6-C7-Cl8 -77° | 21.95